**Conformers (calculated, isolated molecules, atoms numbered as in the SMILES, hydrogens last, ±0.4 kJ/mol)**

C=C(C)COCOCCN:

conformer: shape | relative energy (kJ/mol)
1: C1-C2-C4-O5 -122°; C2-C4-O5-C6 104°; C4-O5-C6-O7 -62°; O5-C6-O7-C8 -67°; C6-O7-C8-C9 -178° | 0.0
2: C1-C2-C4-O5 -121°; C2-C4-O5-C6 104°; C4-O5-C6-O7 -62°; O5-C6-O7-C8 -67°; C6-O7-C8-C9 178° | 0.8
3: C1-C2-C4-O5 -124°; C2-C4-O5-C6 178°; C4-O5-C6-O7 -67°; O5-C6-O7-C8 -85°; C6-O7-C8-C9 79°; hydrogen bond N10-H···O5 2.08 Å | 1.3
4: C1-C2-C4-O5 -3°; C2-C4-O5-C6 -179°; C4-O5-C6-O7 65°; O5-C6-O7-C8 84°; C6-O7-C8-C9 -81°; hydrogen bond N10-H···O5 2.08 Å | 1.6
5: C1-C2-C4-O5 124°; C2-C4-O5-C6 176°; C4-O5-C6-O7 -66°; O5-C6-O7-C8 -67°; C6-O7-C8-C9 -86° | 3.0

C=C[C@]1(C#N)CCO[C@H](N[C@@](C)(C=O)Nc2ccsn2)NC1:

1: C1-C2-C3-C4 -2°; O8-C9-N10-C11 -61°; C9-N10-C11-C12 -172°; N10-C11-C13-O14 128°; N10-C11-N15-C16 42°; hydrogen bond N10-H···N20 2.27 Å | 0.0
2: C1-C2-C3-C4 2°; O8-C9-N10-C11 58°; C9-N10-C11-C12 50°; N10-C11-C13-O14 -125°; N10-C11-N15-C16 175°; hydrogen bond N15-H···O8 2.17 Å | 6.8
3: C1-C2-C3-C4 2°; O8-C9-N10-C11 -56°; C9-N10-C11-C12 -173°; N10-C11-C13-O14 129°; N10-C11-N15-C16 36° | 7.7
4: C1-C2-C3-C4 -114°; O8-C9-N10-C11 111°; C9-N10-C11-C12 -54°; N10-C11-C13-O14 -24°; N10-C11-N15-C16 -59° | 7.7
5: C1-C2-C3-C4 0°; O8-C9-N10-C11 61°; C9-N10-C11-C12 -170°; N10-C11-C13-O14 -82°; N10-C11-N15-C16 -179° | 10.3

C=C[C@]1(C#N)CCO[C@@H](N[C@](C)(C=O)Nc2ccsn2)NC1:

1: C1-C2-C3-C4 -126°; O8-C9-N10-C11 -106°; C9-N10-C11-C12 -178°; N10-C11-C13-O14 -122°; N10-C11-N15-C16 -30°; hydrogen bond N15-H···O14 2.13 Å | 0.0
2: C1-C2-C3-C4 -8°; O8-C9-N10-C11 -146°; C9-N10-C11-C12 -39°; N10-C11-C13-O14 -126°; N10-C11-N15-C16 -81°; hydrogen bond N15-H···O14 2.10 Å | 7.3
3: C1-C2-C3-C4 -6°; O8-C9-N10-C11 -60°; C9-N10-C11-C12 -46°; N10-C11-C13-O14 95°; N10-C11-N15-C16 171°; hydrogen bond N15-H···O8 2.13 Å | 10.5
4: C1-C2-C3-C4 0°; O8-C9-N10-C11 36°; C9-N10-C11-C12 54°; N10-C11-C13-O14 -50°; N10-C11-N15-C16 173° | 16.1
5: C1-C2-C3-C4 3°; O8-C9-N10-C11 -160°; C9-N10-C11-C12 63°; N10-C11-C13-O14 -95°; N10-C11-N15-C16 -50°; hydrogen bond N10-H···N20 2.18 Å | 18.7

CN(/C=C/Br)CCN:

1: C1-N2-C3-C4 8°; C1-N2-C6-C7 -79°; N2-C6-C7-N8 -63°; C6-C7-N8-H18 178° | 0.0
2: C1-N2-C3-C4 -7°; C1-N2-C6-C7 -68°; N2-C6-C7-N8 180°; C6-C7-N8-H18 70° | 3.0
3: C1-N2-C3-C4 -151°; C1-N2-C6-C7 -133°; N2-C6-C7-N8 62°; C6-C7-N8-H18 180° | 3.3
4: C1-N2-C3-C4 -6°; C1-N2-C6-C7 -70°; N2-C6-C7-N8 180°; C6-C7-N8-H18 -70° | 4.0
5: C1-N2-C3-C4 -4°; C1-N2-C6-C7 -78°; N2-C6-C7-N8 69°; C6-C7-N8-H18 72° | 4.1

CN(/C=C\Br)CCN:

1: C1-N2-C3-C4 4°; C1-N2-C6-C7 69°; N2-C6-C7-N8 64°; C6-C7-N8-H18 177° | 0.0
2: C1-N2-C3-C4 162°; C1-N2-C6-C7 -77°; N2-C6-C7-N8 -175°; C6-C7-N8-H18 -172° | 1.4
3: C1-N2-C3-C4 -174°; C1-N2-C6-C7 -104°; N2-C6-C7-N8 56°; C6-C7-N8-H18 -71° | 3.0
4: C1-N2-C3-C4 172°; C1-N2-C6-C7 -87°; N2-C6-C7-N8 68°; C6-C7-N8-H18 -171° | 3.4

CC(C)(C)C(=O)c1csnn1:

1: C1-C2-C5-O6 -120°; C2-C5-C7-C8 -180° | 0.0
2: C1-C2-C5-O6 0°; C2-C5-C7-C8 0° | 25.2